**Tautomeric equilibria, calculated (isolated molecules, 298.15 K, ±0.6 kcal/mol)**

tautomer A: tautomer B, ΔH (A to B) (kcal/mol), ΔG (A to B) (kcal/mol)
NC(=O)CC(=O)Nc1cccc(N)c1: NC(=O)C=C(O)Nc1cccc(N)c1, 9.0, 9.6
NC(=O)CC(=O)Nc1cccc(N)c1: NC(O)=CC(=O)Nc1cccc(N)c1, 9.2, 10.1
NC(=O)CC(=O)Nc1cccc(N)c1: NC(=O)CC(O)=Nc1cccc(N)c1, 12.6, 12.6
NC(=O)CC(=O)Nc1cccc(N)c1: N=C(O)C=C(O)Nc1cccc(N)c1, 28.0, 28.6
NC(=O)CC(=O)Nc1cccc(O)c1: NC(=O)CC(=O)N=C1C=CCC(=O)C1, 27.6, 26.8
NC(=O)CC(=O)Nc1cccc(O)c1: NC(=O)CC(O)=NC1=CC=CC(=O)C1, 28.9, 28.3
NC(=O)CC(=O)Nc1cccc(O)c1: NC(O)=CC(=O)N=C1C=CC=C(O)C1, 37.9, 37.9
NC(=O)CC(=O)Nc1cccc(O)c1: NC(O)=CC(O)=NC1=CC=CC(=O)C1, 36.5, 36.8
NC(=O)CC(=O)Nc1cccc([N+](=O)[O-])c1: NC(O)=CC(=O)Nc1cccc([N+](=O)[O-])c1, 8.3, 9.0
NC(=O)CC(=O)Nc1cccc([N+](=O)[O-])c1: NC(=O)CC(O)=Nc1cccc([N+](=O)[O-])c1, 12.0, 12.2
NC(=O)CC(=O)Nc1cccc([N+](=O)[O-])c1: N=C(O)CC(O)=Nc1cccc([N+](=O)[O-])c1, 26.6, 27.0
NC(=O)CC(=O)Nc1cccc([N+](=O)[O-])c1: N=C(O)CC(=O)Nc1cccc([N+](=O)[O-])c1, 14.5, 14.7
NC(=O)c1cccc(NC(=O)CC=O)c1: NC(=O)c1cccc(NC(=O)C=CO)c1, -1.7, -0.7
NC(=O)c1cccc(NC(=O)CC=O)c1: N=C(O)c1cccc(N=C(O)C=CO)c1, 21.2, 22.6
NC(=O)c1cccc(NC(=O)CC=O)c1: N=C(O)c1cccc(N=C(O)CC=O)c1, 23.7, 24.2
NC(=O)c1cccc(NC(=O)CC=O)c1: N=C(O)c1cccc(NC(=O)C=CO)c1, 12.8, 13.9
NC(=O)c1cccc(NC(=O)CCl)c1: NC(=O)c1cccc(N=C(O)CCl)c1, 13.1, 13.6
NC(=O)c1cccc(NC(=O)CCl)c1: N=C(O)c1cccc(NC(=O)CCl)c1, 11.8, 12.2
NC(=O)c1cccc(NC(=O)CCl)c1: N=C(O)c1cccc(NC(O)=CCl)c1, 34.9, 35.5
NC(=O)c1cccc(NC(=O)CCl)c1: N=C(O)c1cccc(N=C(O)CCl)c1, 24.9, 25.7
NC(=O)c1cccc(NC(=O)C[N+](=O)[O-])c1: N=C(O)c1cccc(NC(=O)C[N+](=O)[O-])c1, 11.8, 12.1
NC(=O)c1cccc(NC(=O)C[N+](=O)[O-])c1: N=C(O)c1cccc(NC(O)=C[N+](=O)[O-])c1, 21.1, 22.3
NC(=O)c1cccc(NC(=O)C[N+](=O)[O-])c1: N=C(O)c1cccc(NC(=O)C=[N+]([O-])O)c1, 18.3, 18.9
NC(=O)c1cccc(NC(=O)C[N+](=O)[O-])c1: N=C(O)c1cccc(NC(O)=C=[N+]([O-])O)c1, 64.6, 65.6
NCC(=O)Nc1cccc(-c2ccccc2)c1: N=CC(O)Nc1cccc(-c2ccccc2)c1, 22.8, 22.8
NCC(=O)Nc1cccc(-c2ccccc2)c1: NCC(O)=Nc1cccc(-c2ccccc2)c1, 13.2, 12.8
NCC(=O)Nc1cccc(-c2ccccc2)c1: NC=C(O)Nc1cccc(-c2ccccc2)c1, 23.7, 23.4
NCC(=O)Nc1cccc(Br)c1: N=CC(O)Nc1cccc(Br)c1, 21.7, 21.8
NCC(=O)Nc1cccc(Br)c1: NCC(O)=Nc1cccc(Br)c1, 13.3, 13.2
NCC(=O)Nc1cccc(Br)c1: NC=C(O)Nc1cccc(Br)c1, 22.3, 22.4